## Computed reaction energies (gas phase, 298.15 K, ±0.5 to 1.2 kcal/mol)

reaction: heat of reaction (kcal/mol)
C=CC(=O)CN + Br → NCC(=O)CCBr: -16.4
C=CC(=O)CN + CO → C=CC(O)(CN)OC: -11.0
CC(=O)CCC(=O)C=O + [H][H] → CC(=O)CCC(=O)CO: -24.2
CC(=O)CCC(=O)C=O + ClCl → CC(=O)CC(Cl)C(=O)C=O + Cl: -26.0
OCC(B(O)O)C1(CCCOB(O)C2NCCS2)CCCCC1 → C=C(B(O)O)C1(CCCOB(O)C2NCCS2)CCCCC1 + O: 14.9
OCC(B(O)O)C1(CCCOB(O)C2NCCS2)CCCCC1 + C → CC(B(O)O)C1(CCCOB(O)C2NCCS2)CCCCC1 + CO: 12.5
CC#CCOOC(C)=O + [H][H] → CC=CCOOC(C)=O: -41.9
CC#CCOOC(C)=O + ClCl → CC#CCOOC(=O)CCl + Cl: -22.3